Enthalpies of isomers of C6H7F3O (calculated, isolated molecules, 298.15 K, from a machine-learned potential, ±0.8 kJ/mol)

isomer                ΔH relative to the lowest isomer listed (kJ/mol)
C=C/C=C(/O)CC(F)(F)F  2.5
C=C/C=C(\O)CC(F)(F)F  0.0